Calculated bonds broken and formed (gas phase, 298.15 K, bond dissociation enthalpies in kJ/mol, from a machine-learned potential, ±2 kJ/mol)

C=Cc1ccc(SC)s1 + CCl (chloromethane) -> C=CC (propene) + CSc1ccc(Cl)s1; broken C-C in C=Cc1ccc(SC)s1 506.1, C-Cl in CCl (chloromethane) 349.7; formed C-C in C=CC (propene) 423.0, C-Cl in CSc1ccc(Cl)s1 405.3; ΔH 855.8 - 828.3 = 27.5 kJ/mol

CC(=O)c1ccc(N)s1 + ClCl (chlorine) -> Cl (hydrogen chloride) + CC(=O)c1sc(N)cc1Cl; broken H-C in CC(=O)c1ccc(N)s1 480.1, Cl-Cl in ClCl (chlorine) 242.0; formed H-Cl in Cl (hydrogen chloride) 431.1, C-Cl in CC(=O)c1sc(N)cc1Cl 403.2; ΔH 722.1 - 834.3 = -112.2 kJ/mol

CCc1ccc(F)s1 + Cl (hydrogen chloride) -> CC(Cl)c1ccc(F)s1 + [H][H] (hydrogen); broken C-H in CCc1ccc(F)s1 351.4, Cl-H in Cl (hydrogen chloride) 431.1; formed C-Cl in CC(Cl)c1ccc(F)s1 286.2, H-H in [H][H] (hydrogen) 435.4; ΔH 782.5 - 721.6 = 60.9 kJ/mol